# Calculated proton affinities of CCC(=O)c1cccc([N+](=O)[O-])c1 (gas phase, 298.15 K, machine-learned potential, ±2 kJ/mol)

ion formed	atom	proton affinity (kJ/mol)
CCC(=[OH+])c1cccc([N+](=O)[O-])c1	O	828